Computed reaction thermochemistry (gas phase, 298.15 K, ±0.017 to 0.04 eV)

reaction: type | reaction enthalpy (eV) | ΔG (eV) | log10 K
O=CC(F)CC(F)(F)F + [H][H] (hydrogen) → OCC(F)CC(F)(F)F: hydrogenation of the C=O bond | -0.938 | -0.540 | 9.1
O=CC(F)CC(F)(F)F + NO (hydroxylamine) → ON=CC(F)CC(F)(F)F + O (water): oxime formation | -0.605 | -0.522 | 8.8
O=CC(F)CC(F)(F)F + C (methane) → C=O (formaldehyde) + CC(F)CC(F)(F)F: exchange of groups with methane | 0.233 | 0.193 | -3.3
O=CC(F)CC(F)(F)F + OO (hydrogen peroxide) → O=C(O)C(F)CC(F)(F)F + O (water): oxidation of the C(=O)-H group with hydrogen peroxide | -3.734 | -3.664 | 61.9
O=CC(F)CC(F)(F)F + CO (methanol) → COC(O)C(F)CC(F)(F)F: addition of methanol to the carbonyl group | -0.652 | -0.072 | 1.2
O=CC(F)CC(F)(F)F + ClCl (chlorine) → O=CC(F)C(Cl)C(F)(F)F + Cl (hydrogen chloride): chlorination of a saturated carbon | -0.935 | -0.893 | 15.1
O=CC(F)CC(F)(F)F + C (methane) → CCC(F)C=O + FC(F)F (fluoroform): exchange of groups with methane | 0.273 | 0.185 | -3.1
O=CC(F)CC(F)(F)F + ClCl (chlorine) → O=CC(F)(Cl)CC(F)(F)F + Cl (hydrogen chloride): chlorination of a saturated carbon | -1.191 | -1.148 | 19.4
O=[N+]([O-])c1ccc(CCF)cc1 + ClCl (chlorine) → O=[N+]([O-])c1ccc(CCF)c(Cl)c1 + Cl (hydrogen chloride): chlorination of the aromatic ring | -1.246 | -1.204 | 20.3
O=[N+]([O-])c1ccc(CCF)cc1 + C (methane) → CCc1ccc([N+](=O)[O-])cc1 + CF (fluoromethane): exchange of groups with methane | 0.227 | 0.176 | -3.0
O=[N+]([O-])c1ccc(CCF)cc1 + O[N+](=O)[O-] (nitric acid) → O=[N+]([O-])c1ccc(CCF)cc1[N+](=O)[O-] + O (water): nitration of the aromatic ring with nitric acid | -0.830 | -0.747 | 12.6
O=[N+]([O-])c1ccc(CCF)cc1 + C (methane) → CCF + Cc1ccc([N+](=O)[O-])cc1: exchange of groups with methane | 0.062 | -0.044 | 0.7
O=[N+]([O-])c1ccc(CCF)cc1 + 3 [H][H] (hydrogen) → Nc1ccc(CCF)cc1 + 2 O (water): reduction of the nitro group with hydrogen | -4.743 | -4.603 | 77.8
O=[N+]([O-])c1ccc(CCF)cc1 + ClCl (chlorine) → O=[N+]([O-])c1ccc(CC(F)Cl)cc1 + Cl (hydrogen chloride): chlorination of a saturated carbon | -1.343 | -1.301 | 22.0
O=[N+]([O-])c1ccc(CCF)cc1 + O[N+](=O)[O-] (nitric acid) → O=[N+]([O-])c1ccc(CCF)c([N+](=O)[O-])c1 + O (water): nitration of the aromatic ring with nitric acid | -1.127 | -1.037 | 17.5
O=[N+]([O-])c1ccc(CCF)cc1 + ClCl (chlorine) → O=[N+]([O-])c1ccc(CCF)cc1Cl + Cl (hydrogen chloride): chlorination of the aromatic ring | -0.963 | -0.925 | 15.6
OCC(F)Br + C (methane) → CC(F)Br + CO (methanol): exchange of groups with methane | 0.220 | 0.132 | -2.2
OCC(F)Br → O=CC(F)Br + [H][H] (hydrogen): loss of hydrogen from the alcohol | 1.020 | 0.628 | -10.6
OCC(F)Br + ClCl (chlorine) → OC(Cl)C(F)Br + Cl (hydrogen chloride): chlorination of a saturated carbon | -1.313 | -1.278 | 21.6
OCC(F)Br + N (ammonia) → NC(F)CO + Br (hydrogen bromide): exchange of bromine for amino | -0.257 | -0.218 | 3.7
OCC(F)Br + Cl (hydrogen chloride) → OCC(F)Cl + Br (hydrogen bromide): exchange of bromine for chlorine | 0.032 | 0.032 | -0.5
OCC(F)Br → OC=CF + Br (hydrogen bromide): loss of hydrogen bromide | 0.657 | 0.201 | -3.4
OCC(F)Br + C (methane) → CCO (ethanol) + FCBr: exchange of groups with methane | 0.351 | 0.252 | -4.3
OCC(F)Br + ClCl (chlorine) → OCC(F)(Cl)Br + Cl (hydrogen chloride): chlorination of a saturated carbon | -1.149 | -1.112 | 18.8
OCCC(F)CCl + O (water) → OCCC(F)CO + Cl (hydrogen chloride): exchange of chlorine for hydroxyl | 0.172 | 0.219 | -3.7
OCCC(F)CCl → C=C(F)CCO + Cl (hydrogen chloride): loss of hydrogen chloride | 0.516 | 0.047 | -0.8
OCCC(F)CCl → C=CC(F)CCl + O (water): loss of water | 0.454 | -0.035 | 0.6
OCCC(F)CCl + C (methane) → CCC(F)CCl + CO (methanol): exchange of groups with methane | 0.240 | 0.139 | -2.4
OCCC(F)CCl + ClCl (chlorine) → OCCC(F)(Cl)CCl + Cl (hydrogen chloride): chlorination of a saturated carbon | -1.365 | -1.314 | 22.2
OCCC(F)CCl + C (methane) → CCCl (chloroethane) + OCCCF: exchange of groups with methane | 0.222 | 0.113 | -1.9
OCCC(F)CCl → O=CCC(F)CCl + [H][H] (hydrogen): loss of hydrogen from the alcohol | 0.759 | 0.380 | -6.4
OCCC(F)CCl + ClCl (chlorine) → OCC(Cl)C(F)CCl + Cl (hydrogen chloride): chlorination of a saturated carbon | -1.301 | -1.261 | 21.3
C#CC(C)N=O + ClCl (chlorine) → C#CC(C)(Cl)N=O + Cl (hydrogen chloride): chlorination of a saturated carbon | -1.157 | -1.120 | 18.9
C#CC(C)N=O + C (methane) → C#CC (propyne) + CCN=O: exchange of groups with methane | 0.025 | -0.007 | 0.1
C#CC(C)N=O + ClCl (chlorine) → C#CC(CCl)N=O + Cl (hydrogen chloride): chlorination of a saturated carbon | -1.127 | -1.107 | 18.7
C#CC(C)N=O + [H][H] (hydrogen) → C=CC(C)N=O: hydrogenation of the C#C bond to C=C | -1.848 | -1.464 | 24.7
C#CC(C)N=O + C (methane) → C#C (acetylene) + CC(C)N=O: exchange of groups with methane | 0.134 | 0.137 | -2.3
C#CC(CC=C)N=O + C=CC=C (1,3-butadiene) → C#CC(CC1CC=CCC1)N=O: Diels-Alder reaction with 1,3-butadiene | -1.747 | -1.091 | 18.4
C#CC(CC=C)N=O + [H][H] (hydrogen) → C=CCC(C=C)N=O: hydrogenation of the C#C bond to C=C | -1.845 | -1.461 | 24.7
C#CC(CC=C)N=O + ClCl (chlorine) → C#CC(N=O)C(Cl)C=C + Cl (hydrogen chloride): chlorination of a saturated carbon | -1.181 | -1.149 | 19.4
C#CC(CC=C)N=O + C (methane) → C#C (acetylene) + C=CCC(C)N=O: exchange of groups with methane | 0.138 | 0.139 | -2.4
C#CC(CC=C)N=O + BrBr (bromine) → C#CC(CC(Br)CBr)N=O: addition of bromine to the C=C bond | -1.274 | -0.763 | 12.9
C#CC(CC=C)N=O + O (water) → C#CC(CC(C)O)N=O: addition of water to the C=C bond | -0.563 | -0.070 | 1.2
C#CC(CC=C)N=O + Br (hydrogen bromide) → C#CC(CC(C)Br)N=O: addition of hydrogen bromide to the C=C bond | -0.856 | -0.370 | 6.2
C#CC(CC=C)N=O + [H][H] (hydrogen) → C#CC(CCC)N=O: hydrogenation of the C=C bond | -1.328 | -0.955 | 16.2